**Tautomeric equilibria, calculated (gas phase, 298.15 K, ±0.016 eV)**

{"tautomer_a": "OC(O)=C1CCCCN1", "tautomer_b": "O=C(O)C1CCCCN1", "delta_h_a_to_b_ev": -0.914, "delta_g_a_to_b_ev": -0.887}
{"tautomer_a": "NC1CC(=O)N=C1O", "tautomer_b": "NC1CC(=O)NC1=O", "delta_h_a_to_b_ev": -0.731, "delta_g_a_to_b_ev": -0.734}
{"tautomer_a": "NC1=CC(O)=NC1O", "tautomer_b": "NC1CC(=O)NC1=O", "delta_h_a_to_b_ev": -1.184, "delta_g_a_to_b_ev": -1.191}
{"tautomer_a": "NC1C=C(O)NC1=O", "tautomer_b": "NC1CC(=O)NC1=O", "delta_h_a_to_b_ev": -1.034, "delta_g_a_to_b_ev": -1.032}
{"tautomer_a": "N=C1C=C(O)NC1O", "tautomer_b": "NC1CC(=O)NC1=O", "delta_h_a_to_b_ev": -1.521, "delta_g_a_to_b_ev": -1.530}
{"tautomer_a": "N=C(O)CSSC=CO", "tautomer_b": "NC(=O)CSSCC=O", "delta_h_a_to_b_ev": -0.766, "delta_g_a_to_b_ev": -0.769}
{"tautomer_a": "N=C(O)CSSCC=O", "tautomer_b": "NC(=O)CSSCC=O", "delta_h_a_to_b_ev": -0.621, "delta_g_a_to_b_ev": -0.585}
{"tautomer_a": "NC(O)=CSSCC=O", "tautomer_b": "NC(=O)CSSCC=O", "delta_h_a_to_b_ev": -0.823, "delta_g_a_to_b_ev": -0.834}
{"tautomer_a": "NC(=O)CSSC=CO", "tautomer_b": "NC(=O)CSSCC=O", "delta_h_a_to_b_ev": -0.277, "delta_g_a_to_b_ev": -0.262}
{"tautomer_a": "CC(C)(C)C=CCC=N", "tautomer_b": "CC(C)(C)C=CC=CN", "delta_h_a_to_b_ev": -0.133, "delta_g_a_to_b_ev": -0.136}
{"tautomer_a": "OCN=C(S)NF", "tautomer_b": "OCNC(=S)NF", "delta_h_a_to_b_ev": -0.702, "delta_g_a_to_b_ev": -0.683}
{"tautomer_a": "OCNC(S)=NF", "tautomer_b": "OCNC(=S)NF", "delta_h_a_to_b_ev": -0.203, "delta_g_a_to_b_ev": -0.177}
{"tautomer_a": "NC=C(O)NC[SiH3]", "tautomer_b": "NCC(=O)NC[SiH3]", "delta_h_a_to_b_ev": -1.114, "delta_g_a_to_b_ev": -1.128}
{"tautomer_a": "NCC(O)=NC[SiH3]", "tautomer_b": "NCC(=O)NC[SiH3]", "delta_h_a_to_b_ev": -0.505, "delta_g_a_to_b_ev": -0.527}
{"tautomer_a": "N=CC(O)NC[SiH3]", "tautomer_b": "NCC(=O)NC[SiH3]", "delta_h_a_to_b_ev": -1.001, "delta_g_a_to_b_ev": -1.018}